Calculated electron affinities of radicals (gas phase, 298.15 K, ±2 kJ/mol):

| radical | anion | electron affinity (kJ/mol) |
| --- | --- | --- |
| [NH]C(F)(F)N1CCC(CO)C1 | [NH-]C(F)(F)N1CCC(CO)C1 | 244.3 |
| NC(F)(F)N1CCC(C[O])C1 | NC(F)(F)N1CCC(C[O-])C1 | 206.5 |
| NC(F)C1=C(Cl)N=N[N]1 | NC(F)c1[n-]nnc1Cl | 379.6 |